**Reaction thermochemistry, calculated (gas phase, 298.15 K, ±0.5 kcal/mol)**

| reaction | type | heat of reaction (kcal/mol) | ΔG (kcal/mol) |
| --- | --- | --- | --- |
| C[N+](C)([O-])CCN + Br -> C[N+](C)([O-])CCBr + N | reverse of the exchange of bromine for amino | -3.0 | -3.9 |